Computed reaction enthalpies from bond strengths (gas phase, 298.15 K, bond dissociation enthalpies in kJ/mol, ±2 kJ/mol):

CS(=O)(=O)N1CC(CN)CC1=O + CCl → CCN + CS(=O)(=O)N1CC(Cl)CC1=O: ΔH 1.1 kJ/mol
  broken: C-C in CS(=O)(=O)N1CC(CN)CC1=O 340.9, C-Cl in CCl 349.7
  formed: C-C in CCN 345.1, C-Cl in CS(=O)(=O)N1CC(Cl)CC1=O 344.4

CS(=O)(=O)N1CC(F)CC1=O + Cl → CS(=O)(=O)N1CC(F)(Cl)CC1=O + [H][H]: ΔH 63.1 kJ/mol
  broken: C-H in CS(=O)(=O)N1CC(F)CC1=O 423.0, Cl-H in Cl 431.1
  formed: C-Cl in CS(=O)(=O)N1CC(F)(Cl)CC1=O 355.6, H-H in [H][H] 435.4

CSC1CC(=O)N(C(C)=O)C1 + Br → CBr + CC(=O)N1CC(S)CC1=O: ΔH 16.8 kJ/mol
  broken: C-S in CSC1CC(=O)N(C(C)=O)C1 313.5, Br-H in Br 364.7
  formed: C-Br in CBr 293.5, S-H in CC(=O)N1CC(S)CC1=O 367.9

CSC1CC(=O)N(Cc2ccccc2)C1 + ClCl → Cl + O=C1CC(SCCl)CN1Cc1ccccc1: ΔH -112.4 kJ/mol
  broken: H-C in CSC1CC(=O)N(Cc2ccccc2)C1 395.8, Cl-Cl in ClCl 242.0
  formed: H-Cl in Cl 431.1, C-Cl in O=C1CC(SCCl)CN1Cc1ccccc1 319.1